Calculated conformers of C=CC/C=C/c1ccc(Cl)cc1 (isolated molecules, atoms numbered as in the SMILES, hydrogens last, from a machine-learned potential, ±0.1 kcal/mol):

conformer	shape	energy above the lowest (kcal/mol)
1	C1-C2-C3-C4 117°; C2-C3-C4-C5 117°; C4-C5-C6-C7 10°	0.00
2	C1-C2-C3-C4 -10°; C2-C3-C4-C5 117°; C4-C5-C6-C7 168°	0.13
3	C1-C2-C3-C4 117°; C2-C3-C4-C5 -12°; C4-C5-C6-C7 167°	0.24
4	C1-C2-C3-C4 121°; C2-C3-C4-C5 -122°; C4-C5-C6-C7 165°	0.58